Computed vibrations (isolated molecules, harmonic):

**O[C@@H](/C=C\C1CC1)[C@H]1CO1, C8H12O2**

Frequencies (harmonic, cm-1): 18, 56, 88, 138, 178, 263, 276, 299, 342, 466, 473, 528, 601, 677, 742, 776, 828, 831, 855, 874, 920, 965, 979, 992, 995, 1049, 1058, 1078, 1098, 1129, 1139, 1162, 1179, 1188, 1205, 1222, 1264, 1273, 1295, 1342, 1368, 1400, 1440, 1473, 1475, 1513, 1529, 1714, 3016, 3127, 3138, 3144, 3146, 3150, 3178, 3184, 3226, 3233, 3247, 3776
Zero-point energy: 492.4 kJ/mol
Entropy at 298.15 K (vibrations below 60 cm^-1 counted as 60): 417.8 J/(mol K)
Rotational constants (GHz): 2.963, 0.620, 0.574

**C[S@@](=O)c1ccc(CCl)o1, C6H7ClO2S**

Frequencies (harmonic, cm-1): 42, 50, 97, 136, 139, 230, 254, 297, 339, 384, 391, 507, 621, 649, 691, 727, 745, 819, 878, 904, 944, 958, 978, 981, 1027, 1124, 1152, 1188, 1239, 1265, 1304, 1329, 1390, 1454, 1469, 1478, 1552, 1642, 3045, 3106, 3155, 3162, 3173, 3261, 3281
Zero-point energy: 320.3 kJ/mol
Entropy at 298.15 K (vibrations below 60 cm^-1 counted as 60): 428.0 J/(mol K)
Rotational constants (GHz): 2.190, 0.507, 0.440

**CC(=O)N[C@@H](CC=O)COC(F)(F)F, C7H10F3NO3**

Frequencies (harmonic, cm-1): 15, 30, 42, 54, 70, 87, 123, 128, 161, 204, 225, 248, 297, 370, 430, 441, 463, 493, 550, 613, 626, 631, 665, 682, 722, 787, 836, 894, 952, 966, 1001, 1030, 1061, 1086, 1089, 1156, 1178, 1198, 1255, 1263, 1268, 1287, 1313, 1350, 1387, 1397, 1408, 1426, 1441, 1449, 1478, 1496, 1527, 1541, 1751, 1771, 2951, 3039, 3057, 3072, 3090, 3101, 3134, 3137, 3164, 3627
Zero-point energy: 471.2 kJ/mol
Entropy at 298.15 K (vibrations below 60 cm^-1 counted as 60): 520.2 J/(mol K)
Rotational constants (GHz): 0.935, 0.383, 0.312

**C#CC[C@@H](Cl)CCS(C)(=O)=O, C7H11ClO2S**

Frequencies (harmonic, cm-1): 25, 38, 83, 89, 139, 175, 201, 206, 256, 306, 313, 337, 361, 388, 419, 493, 499, 555, 654, 666, 682, 717, 785, 835, 887, 946, 965, 974, 991, 1046, 1069, 1127, 1171, 1174, 1202, 1248, 1299, 1329, 1353, 1356, 1361, 1371, 1416, 1457, 1464, 1465, 1481, 1485, 2179, 3047, 3053, 3062, 3067, 3097, 3104, 3131, 3138, 3168, 3176, 3462
Zero-point energy: 451.9 kJ/mol
Entropy at 298.15 K (vibrations below 60 cm^-1 counted as 60): 470.5 J/(mol K)
Rotational constants (GHz): 1.099, 0.559, 0.418

**N[C@@H]1CCC[C@@H](NS(=O)(=O)c2cnnnc2)C1, C9H15N5O2S**

Frequencies (harmonic, cm-1): 19, 24, 33, 67, 105, 153, 164, 172, 220, 257, 270, 287, 289, 304, 343, 358, 377, 395, 420, 453, 461, 494, 552, 585, 611, 667, 672, 774, 778, 798, 839, 856, 894, 908, 919, 934, 951, 954, 990, 1013, 1024, 1042, 1048, 1083, 1088, 1110, 1114, 1121, 1167, 1169, 1182, 1212, 1216, 1243, 1278, 1291, 1323, 1341, 1370, 1374, 1380, 1382, 1388, 1392, 1408, 1411, 1424, 1458, 1484, 1488, 1494, 1507, 1569, 1590, 1657, 2982, 3008, 3024, 3031, 3052, 3071, 3073, 3084, 3091, 3101, 3203, 3210, 3496, 3581, 3592
Zero-point energy: 680.6 kJ/mol
Entropy at 298.15 K (vibrations below 60 cm^-1 counted as 60): 529.7 J/(mol K)
Rotational constants (GHz): 0.737, 0.263, 0.237

**CC(=O)N[C@@H]1C[C@@H]2CCCS[C@H]2CN1, C10H18N2OS**

Frequencies (harmonic, cm-1): 32, 51, 57, 74, 114, 150, 198, 229, 264, 280, 315, 334, 350, 375, 416, 431, 473, 485, 505, 556, 572, 620, 669, 698, 778, 830, 834, 874, 903, 912, 929, 969, 994, 1011, 1019, 1049, 1058, 1063, 1090, 1104, 1113, 1138, 1148, 1175, 1196, 1204, 1224, 1238, 1259, 1271, 1293, 1303, 1326, 1334, 1355, 1359, 1375, 1385, 1391, 1401, 1406, 1431, 1471, 1479, 1479, 1486, 1489, 1495, 1496, 1510, 1542, 1746, 2962, 3001, 3006, 3010, 3024, 3030, 3031, 3037, 3057, 3067, 3081, 3090, 3091, 3107, 3136, 3156, 3511, 3631
Zero-point energy: 737.0 kJ/mol
Entropy at 298.15 K (vibrations below 60 cm^-1 counted as 60): 494.7 J/(mol K)
Rotational constants (GHz): 1.496, 0.291, 0.259